Vibrations (computed, gas phase, harmonic):

CC(C)C[P@@](C)CO[C@@H](O)[C@@H](CCO)N1CC[C@@H]([P@@](C)CN)N1, C15H35N3O3P2:

Vibrational wavenumbers, cm⁻¹: 11, 14, 28, 30, 33, 46, 57, 75, 85, 90, 98, 124, 132, 140, 146, 160, 162, 179, 184, 189, 200, 215, 221, 224, 232, 245, 245, 270, 297, 305, 313, 317, 325, 343, 372, 374, 381, 408, 428, 439, 475, 500, 520, 608, 617, 677, 693, 705, 735, 767, 770, 792, 798, 810, 834, 836, 847, 860, 873, 880, 893, 904, 912, 912, 933, 934, 952, 957, 973, 976, 978, 995, 1001, 1022, 1052, 1079, 1082, 1084, 1089, 1106, 1114, 1119, 1133, 1133, 1136, 1138, 1192, 1201, 1214, 1220, 1233, 1244, 1253, 1258, 1268, 1286, 1293, 1299, 1306, 1317, 1320, 1322, 1328, 1345, 1361, 1366, 1368, 1370, 1373, 1389, 1399, 1405, 1407, 1422, 1444, 1457, 1460, 1470, 1470, 1476, 1481, 1484, 1491, 1492, 1494, 1496, 1499, 1509, 1515, 1516, 1526, 1548, 1675, 2964, 2979, 2990, 2999, 3012, 3014, 3021, 3025, 3025, 3028, 3033, 3043, 3044, 3049, 3052, 3053, 3057, 3058, 3075, 3097, 3098, 3103, 3105, 3108, 3108, 3110, 3117, 3122, 3126, 3128, 3352, 3489, 3502, 3586, 3852
Zero-point energy: 1340.5 kJ/mol
Entropy at 298.15 K (vibrations below 60 cm^-1 counted as 60): 783.2 J/(mol K)
Rotational constants (GHz): 0.306, 0.118, 0.099

CSc1nnno1, C2H3N3OS:

Vibrational wavenumbers, cm⁻¹: 93, 158, 190, 252, 354, 505, 634, 669, 727, 732, 977, 991, 1003, 1028, 1064, 1306, 1366, 1443, 1469, 1475, 1489, 3070, 3171, 3179
Zero-point energy: 163.6 kJ/mol
Entropy at 298.15 K (vibrations below 60 cm^-1 counted as 60): 341.0 J/(mol K)
Rotational constants (GHz): 6.371, 1.641, 1.316

CC(=O)c1ccc(C)[nH]1, C7H9NO:

Vibrational wavenumbers, cm⁻¹: 46, 85, 104, 145, 153, 273, 308, 382, 518, 550, 595, 612, 647, 683, 686, 791, 869, 944, 985, 1007, 1016, 1048, 1060, 1066, 1126, 1249, 1270, 1348, 1396, 1419, 1439, 1465, 1477, 1485, 1493, 1515, 1540, 1619, 1711, 3041, 3050, 3103, 3122, 3143, 3166, 3246, 3260, 3648
Zero-point energy: 388.2 kJ/mol
Entropy at 298.15 K (vibrations below 60 cm^-1 counted as 60): 395.6 J/(mol K)
Rotational constants (GHz): 3.953, 1.072, 0.852

CCCC(O)(O)F, C4H9FO2:

Vibrational wavenumbers, cm⁻¹: 78, 107, 172, 222, 251, 325, 350, 386, 444, 546, 565, 644, 754, 839, 878, 930, 1016, 1064, 1102, 1117, 1158, 1222, 1266, 1310, 1329, 1373, 1406, 1420, 1461, 1483, 1504, 1510, 1520, 3036, 3046, 3061, 3089, 3103, 3120, 3122, 3808, 3847
Zero-point energy: 352.8 kJ/mol
Entropy at 298.15 K (vibrations below 60 cm^-1 counted as 60): 368.8 J/(mol K)
Rotational constants (GHz): 4.893, 1.471, 1.459

COC(=O)c1cccc(NS(=O)(=O)c2ncc[nH]2)c1, C11H11N3O4S:

Vibrational wavenumbers, cm⁻¹: 15, 25, 44, 51, 86, 105, 117, 153, 158, 170, 209, 242, 273, 300, 336, 353, 362, 404, 426, 441, 496, 515, 550, 577, 602, 639, 657, 674, 693, 709, 726, 766, 770, 818, 831, 880, 882, 926, 929, 950, 960, 979, 1009, 1017, 1020, 1100, 1106, 1122, 1138, 1179, 1182, 1186, 1197, 1222, 1242, 1270, 1303, 1331, 1342, 1372, 1391, 1438, 1456, 1479, 1485, 1491, 1496, 1508, 1531, 1550, 1642, 1652, 1781, 3067, 3150, 3182, 3197, 3209, 3216, 3221, 3266, 3290, 3550, 3652
Zero-point energy: 586.4 kJ/mol
Entropy at 298.15 K (vibrations below 60 cm^-1 counted as 60): 555.3 J/(mol K)
Rotational constants (GHz): 0.553, 0.247, 0.207

CC(=O)NN[C@@H](C(N)=O)C(=O)O, C5H9N3O4:

Vibrational wavenumbers, cm⁻¹: 54, 62, 74, 101, 115, 154, 234, 252, 283, 334, 362, 425, 442, 466, 510, 539, 597, 616, 633, 674, 708, 733, 764, 821, 841, 922, 957, 975, 1029, 1065, 1091, 1143, 1220, 1246, 1285, 1307, 1348, 1386, 1399, 1410, 1479, 1483, 1504, 1573, 1611, 1741, 1748, 1795, 3055, 3063, 3149, 3155, 3342, 3519, 3561, 3578, 3696
Zero-point energy: 428.4 kJ/mol
Entropy at 298.15 K (vibrations below 60 cm^-1 counted as 60): 456.3 J/(mol K)
Rotational constants (GHz): 1.351, 0.741, 0.553